Calculated reaction enthalpies from bond strengths (gas phase, 298.15 K, bond dissociation enthalpies in kcal/mol, machine-learned potential, ±0.6 kcal/mol):

CCc1cc(C#N)nc(NC(C)=O)c1 + water, O → ethanol, CCO + CC(=O)Nc1cccc(C#N)n1
Broken: C-C in CCc1cc(C#N)nc(NC(C)=O)c1 104.2, O-H in water, O 118.6
Formed: C-O in ethanol, CCO 93.9, C-H in CC(=O)Nc1cccc(C#N)n1 113.1
ΔH = 222.8 - 207.0 = 15.8 kcal/mol